## Conformers of C=CC/C(C)=C\Oc1ccccc1 (computed, gas phase, atoms numbered as in the SMILES, hydrogens last, ±0.4 kJ/mol)

| conformer | shape | ΔE (kJ/mol) |
| --- | --- | --- |
| 1 | C1-C2-C3-C4 -116°; C2-C3-C4-C5 73°; C4-C6-O7-C8 -141°; C6-O7-C8-C9 -156° | 0.0 |
| 2 | C1-C2-C3-C4 117°; C2-C3-C4-C5 -67°; C4-C6-O7-C8 -144°; C6-O7-C8-C9 24° | 0.6 |
| 3 | C1-C2-C3-C4 114°; C2-C3-C4-C5 -75°; C4-C6-O7-C8 -138°; C6-O7-C8-C9 -158° | 0.7 |
| 4 | C1-C2-C3-C4 15°; C2-C3-C4-C5 77°; C4-C6-O7-C8 -146°; C6-O7-C8-C9 -157° | 1.6 |
| 5 | C1-C2-C3-C4 13°; C2-C3-C4-C5 77°; C4-C6-O7-C8 146°; C6-O7-C8-C9 -25° | 2.0 |